Molecules in contact, computed (gas phase, best geometry found, against the relaxed molecules far apart, ±0.1 kcal/mol)

{"pair": "CC(=O)[SiH2]CS with CSC", "energy_gained_on_contact_kcal_per_mol": 6.3}
{"pair": "C=C/C=N/O with Oc1ccccc1", "energy_gained_on_contact_kcal_per_mol": 6.8}
{"pair": "CC(=O)C(F)F with F", "energy_gained_on_contact_kcal_per_mol": 8.3}
{"pair": "CC#CC#[N+][O-] with O", "energy_gained_on_contact_kcal_per_mol": 4.1}

23
CC(=O)[SiH2]CS and CSC, energy gained on contact 6.3 kcal/mol
C -1.78 -0.44 -1.72
C -1.38 0.11 -0.37
O -1.47 -0.57 0.63
Si -0.80 1.94 -0.31
C 0.22 2.31 1.21
S -0.66 1.93 2.76
H -2.59 0.17 -2.13
H -2.12 -1.47 -1.62
H -0.94 -0.38 -2.41
H -0.05 2.23 -1.55
H -2.02 2.77 -0.29
H 0.41 3.39 1.24
H 1.19 1.81 1.18
H -1.11 0.72 2.39
C 1.74 -1.03 1.30
S 1.84 -0.62 -0.45
C 1.18 -2.17 -1.10
H 0.70 -1.19 1.58
H 2.13 -0.19 1.86
H 2.33 -1.91 1.51
H 1.14 -2.08 -2.18
H 1.84 -2.99 -0.83
H 0.18 -2.34 -0.71

23
C=C/C=N/O and Oc1ccccc1, energy gained on contact 6.8 kcal/mol
C -2.49 -2.45 -1.21
C -1.27 -2.79 -1.63
C -0.10 -2.01 -1.28
N 1.04 -2.37 -1.74
O 2.05 -1.49 -1.29
H -2.64 -1.58 -0.58
H -3.36 -3.03 -1.48
H -1.11 -3.66 -2.26
H -0.20 -1.14 -0.64
H 2.84 -1.85 -1.70
O 1.03 1.19 -1.29
C 0.69 1.48 -0.01
C 1.15 0.75 1.08
C 0.76 1.11 2.37
C -0.08 2.19 2.58
C -0.54 2.92 1.49
C -0.16 2.57 0.20
H 1.54 0.37 -1.30
H 1.81 -0.09 0.92
H 1.12 0.53 3.21
H -0.38 2.47 3.58
H -1.20 3.77 1.63
H -0.51 3.13 -0.66

12
CC(=O)C(F)F and F, energy gained on contact 8.3 kcal/mol
C 0.42 -0.70 -0.81
C -0.13 0.20 0.24
O 0.37 0.39 1.33
C -1.42 0.94 -0.08
F -2.36 0.05 -0.48
F -1.19 1.78 -1.12
H -0.28 -1.52 -0.98
H 0.51 -0.15 -1.75
H 1.39 -1.09 -0.51
H -1.79 1.50 0.77
F 2.63 -0.96 1.70
H 1.85 -0.44 1.68